**Conformers, computed (gas phase, atoms numbered as in the SMILES, hydrogens last, ±0.1 kcal/mol)**

C=CO[C@@H](/C=C\[N+](=O)[O-])S(C)(=O)=O:

| conformer | shape | energy above the lowest (kcal/mol) |
| --- | --- | --- |
| 1 | C1-C2-O3-C4 0°; C2-O3-C4-C5 80°; O3-C4-C5-C6 -153°; C5-C6-N7-O8 -158°; O3-C4-S10-C11 59° | 0.00 |
| 2 | C1-C2-O3-C4 -178°; C2-O3-C4-C5 157°; O3-C4-C5-C6 -143°; C5-C6-N7-O8 -12°; O3-C4-S10-C11 173° | 1.70 |
| 3 | C1-C2-O3-C4 14°; C2-O3-C4-C5 145°; O3-C4-C5-C6 -141°; C5-C6-N7-O8 166°; O3-C4-S10-C11 173° | 1.93 |

COC[C@@H]1C(=O)OC[C@@H]1c1ccco1:

| conformer | shape | energy above the lowest (kcal/mol) |
| --- | --- | --- |
| 1 | C1-O2-C3-C4 -175°; O2-C3-C4-C5 -174°; C8-C9-C10-C11 135° | 0.00 |
| 2 | C1-O2-C3-C4 -174°; O2-C3-C4-C5 -171°; C8-C9-C10-C11 134° | 1.34 |
| 3 | C1-O2-C3-C4 -180°; O2-C3-C4-C5 61°; C8-C9-C10-C11 174° | 1.50 |
| 4 | C1-O2-C3-C4 82°; O2-C3-C4-C5 -175°; C8-C9-C10-C11 135° | 2.03 |
| 5 | C1-O2-C3-C4 78°; O2-C3-C4-C5 -174°; C8-C9-C10-C11 -29° | 2.37 |